**Bond dissociation enthalpies, calculated (isolated molecules, 298.15 K, machine-learned potential, ±2 kJ/mol)**

NC(C(=O)OCC(F)(F)F)c1ccccc1

{"bond": "C-F", "radicals_formed": "NC(C(=O)OC[C](F)F)c1ccccc1 + [F]", "bond_dissociation_enthalpy_kj_per_mol": 530.5}
{"bond": "C-H", "radicals_formed": "NC(C(=O)OCC(F)(F)F)c1cc[c]cc1 + [H]", "bond_dissociation_enthalpy_kj_per_mol": 473.0}
{"bond": "C-H", "radicals_formed": "NC(C(=O)OCC(F)(F)F)c1[c]cccc1 + [H]", "bond_dissociation_enthalpy_kj_per_mol": 472.1}
{"bond": "C-H", "radicals_formed": "NC(C(=O)OCC(F)(F)F)c1c[c]ccc1 + [H]", "bond_dissociation_enthalpy_kj_per_mol": 472.0}
{"bond": "N-H", "radicals_formed": "[NH]C(C(=O)OCC(F)(F)F)c1ccccc1 + [H]", "bond_dissociation_enthalpy_kj_per_mol": 424.7}
{"bond": "C-H", "radicals_formed": "NC(C(=O)O[CH]C(F)(F)F)c1ccccc1 + [H]", "bond_dissociation_enthalpy_kj_per_mol": 419.0}
{"bond": "C-O", "radicals_formed": "NC([C]=O)c1ccccc1 + [O]CC(F)(F)F", "bond_dissociation_enthalpy_kj_per_mol": 417.8}
{"bond": "C-C", "radicals_formed": "[CH2]OC(=O)C(N)c1ccccc1 + F[C](F)F", "bond_dissociation_enthalpy_kj_per_mol": 403.7}
{"bond": "C-O", "radicals_formed": "NC(C([O])=O)c1ccccc1 + [CH2]C(F)(F)F", "bond_dissociation_enthalpy_kj_per_mol": 368.0}
{"bond": "C-C", "radicals_formed": "N[CH]C(=O)OCC(F)(F)F + [c]1ccccc1", "bond_dissociation_enthalpy_kj_per_mol": 341.5}
{"bond": "C-C", "radicals_formed": "N[CH]c1ccccc1 + O=[C]OCC(F)(F)F", "bond_dissociation_enthalpy_kj_per_mol": 314.9}
{"bond": "C-H", "radicals_formed": "N[C](C(=O)OCC(F)(F)F)c1ccccc1 + [H]", "bond_dissociation_enthalpy_kj_per_mol": 307.8}
{"bond": "C-N", "radicals_formed": "[NH2] + O=C([CH]c1ccccc1)OCC(F)(F)F", "bond_dissociation_enthalpy_kj_per_mol": 292.7}

NC(C(=O)OCC1CC1)C(F)(F)F

{"bond": "C-F", "radicals_formed": "NC([C](F)F)C(=O)OCC1CC1 + [F]", "bond_dissociation_enthalpy_kj_per_mol": 531.4}
{"bond": "C-H", "radicals_formed": "NC(C(=O)OCC1[CH]C1)C(F)(F)F + [H]", "bond_dissociation_enthalpy_kj_per_mol": 457.4}
{"bond": "C-H", "radicals_formed": "NC(C(=O)OC[C]1CC1)C(F)(F)F + [H]", "bond_dissociation_enthalpy_kj_per_mol": 452.9}
{"bond": "N-H", "radicals_formed": "[NH]C(C(=O)OCC1CC1)C(F)(F)F + [H]", "bond_dissociation_enthalpy_kj_per_mol": 437.0}
{"bond": "C-O", "radicals_formed": "NC([C]=O)C(F)(F)F + [O]CC1CC1", "bond_dissociation_enthalpy_kj_per_mol": 422.7}
{"bond": "C-C", "radicals_formed": "[CH2]OC(=O)C(N)C(F)(F)F + [CH]1CC1", "bond_dissociation_enthalpy_kj_per_mol": 418.2}
{"bond": "C-H", "radicals_formed": "NC(C(=O)O[CH]C1CC1)C(F)(F)F + [H]", "bond_dissociation_enthalpy_kj_per_mol": 405.0}
{"bond": "C-O", "radicals_formed": "NC(C([O])=O)C(F)(F)F + [CH2]C1CC1", "bond_dissociation_enthalpy_kj_per_mol": 375.5}
{"bond": "C-N", "radicals_formed": "[NH2] + O=C([CH]C(F)(F)F)OCC1CC1", "bond_dissociation_enthalpy_kj_per_mol": 359.8}
{"bond": "C-H", "radicals_formed": "N[C](C(=O)OCC1CC1)C(F)(F)F + [H]", "bond_dissociation_enthalpy_kj_per_mol": 349.5}
{"bond": "C-C", "radicals_formed": "N[CH]C(F)(F)F + O=[C]OCC1CC1", "bond_dissociation_enthalpy_kj_per_mol": 344.2}
{"bond": "C-C", "radicals_formed": "N[CH]C(=O)OCC1CC1 + F[C](F)F", "bond_dissociation_enthalpy_kj_per_mol": 326.3}